# Computed effects of one substituent (isolated molecules, 298.15 K, machine-learned potential, ±2 kJ/mol)

## Bond dissociation enthalpy

substituent,molecule,product,bond dissociation enthalpy (kJ/mol)
aminomethyl,CN(C)C(N)C(=O)NCCN,CN(C)C(N)[C]=O + [NH]CCN,415.7
nitro,CN(C)C(N)C(=O)NC[N+](=O)[O-],CN(C)C(N)[C]=O + [NH]C[N+](=O)[O-],416.6
hydroxymethyl,CN(C)C(N)C(=O)NCCO,CN(C)C(N)[C]=O + [NH]CCO,417.6
cyclopropyl,CN(C)C(N)C(=O)NCC1CC1,CN(C)C(N)[C]=O + [NH]CC1CC1,419.7
carboxy,CN(C)C(N)C(=O)NCC(=O)O,CN(C)C(N)[C]=O + [NH]CC(=O)O,420.0
isopropyl,CC(C)CNC(=O)C(N)N(C)C,CC(C)C[NH] + CN(C)C(N)[C]=O,420.4
methyl,CCNC(=O)C(N)N(C)C,CC[NH] + CN(C)C(N)[C]=O,420.5
cyano,CN(C)C(N)C(=O)NCC#N,CN(C)C(N)[C]=O + N#CC[NH],421.4
formyl,CN(C)C(N)C(=O)NCC=O,CN(C)C(N)[C]=O + [NH]CC=O,421.4
ethyl,CCCNC(=O)C(N)N(C)C,CCC[NH] + CN(C)C(N)[C]=O,421.4
mercapto,CN(C)C(N)C(=O)NCS,CN(C)C(N)[C]=O + [NH]CS,421.5
tert-butyl,CN(C)C(N)C(=O)NCC(C)(C)C,CN(C)C(N)[C]=O + CC(C)(C)C[NH],421.7
bromo,CN(C)C(N)C(=O)NCBr,CN(C)C(N)[C]=O + [NH]CBr,422.1
dimethylamino,CN(C)CNC(=O)C(N)N(C)C,CN(C)C[NH] + CN(C)C(N)[C]=O,423.4
methylsulfonyl,CN(C)C(N)C(=O)NCS(C)(=O)=O,CN(C)C(N)[C]=O + CS(=O)(=O)C[NH],424.0
hydroxy,CN(C)C(N)C(=O)NCO,CN(C)C(N)[C]=O + [NH]CO,424.4
trifluoromethyl,CN(C)C(N)C(=O)NCC(F)(F)F,CN(C)C(N)[C]=O + [NH]CC(F)(F)F,424.6
phenyl,CN(C)C(N)C(=O)NCc1ccccc1,CN(C)C(N)[C]=O + [NH]Cc1ccccc1,424.9
benzyl,CN(C)C(N)C(=O)NCCc1ccccc1,CN(C)C(N)[C]=O + [NH]CCc1ccccc1,425.8
acetamido,CC(=O)NCNC(=O)C(N)N(C)C,CC(=O)NC[NH] + CN(C)C(N)[C]=O,430.7

substituent,molecule,product,bond dissociation enthalpy (kJ/mol)
isopropyl,CC(C)c1cc(O)no1,CC(C)c1[c]c(O)no1 + [H],511.2
dimethylamino,CN(C)c1cc(O)no1,CN(C)c1[c]c(O)no1 + [H],512.0
hydroxymethyl,OCc1cc(O)no1,OCc1[c]c(O)no1 + [H],512.1
H,Oc1ccon1,Oc1[c]con1 + [H],512.5
amino,Nc1cc(O)no1,Nc1[c]c(O)no1 + [H],513.9
bromo,Oc1cc(Br)on1,Oc1[c]c(Br)on1 + [H],516.2
acetyl,CC(=O)c1cc(O)no1,CC(=O)c1[c]c(O)no1 + [H],516.6
acetamido,CC(=O)Nc1cc(O)no1,CC(=O)Nc1[c]c(O)no1 + [H],517.5
carbamoyl,NC(=O)c1cc(O)no1,NC(=O)c1[c]c(O)no1 + [H],517.8
hydroxy,Oc1cc(O)on1,Oc1[c]c(O)on1 + [H],518.0
fluoro,Oc1cc(F)on1,Oc1[c]c(F)on1 + [H],519.0
nitro,O=[N+]([O-])c1cc(O)no1,O=[N+]([O-])c1[c]c(O)no1 + [H],519.7

## Hydrogenation of the C=C bond with [H][H]

substituent,molecule,product,reaction enthalpy (kJ/mol)
H,OB(O)C1=CC1,OB(O)C1CC1,-214.6
tert-butyl,CC(C)(C)C1C=C1B(O)O,CC(C)(C)C1CC1B(O)O,-208.4
4-chlorophenyl,OB(O)C1=CC1c1ccc(Cl)cc1,OB(O)C1CC1c1ccc(Cl)cc1,-205.5
cyanomethyl,N#CCC1C=C1B(O)O,N#CCC1CC1B(O)O,-202.8
phenoxy,OB(O)C1=CC1Oc1ccccc1,OB(O)C1CC1Oc1ccccc1,-194.8
aminomethyl,NCC1C=C1B(O)O,NCC1CC1B(O)O,-191.1